Binding of pairs of molecules, computed (gas phase, best geometry found, against the relaxed molecules far apart, ±0.004 eV):

pair                                                  binding energy (eV)  closest contact
CC#N (acetonitrile) with N#N (nitrogen)               0.051                H···N 2.88 Å
FF (fluorine) with C1=CCC=C1 (cyclopentadiene)        0.071                F···C 2.83 Å
CCCCC (pentane) with C1CO1 (ethylene oxide)           0.104                H···H 2.64 Å
CC (ethane) with CNC(C)=O (N-methylacetamide)         0.105                H···H 2.46 Å
C=CC=C (1,3-butadiene) with Cl (hydrogen chloride)    0.140                C···H 2.43 Å
CC(C)[C@@H](C)Br with COC=O (methyl formate)          0.166                H···O 2.47 Å
O=[N+]([O-])CCCl with Br (hydrogen bromide)           0.172                O···H 2.07 Å
NC(CO)CO with Fc1ccccc1 (fluorobenzene)               0.176                H···H 2.66 Å
N/N=C/F with c1ccsc1 (thiophene)                      0.204                H···C 2.72 Å
CO[SiH2][SiH3] with CNC (dimethylamine)               0.233                H···H 2.49 Å
[Br-] (bromide) with CNC (dimethylamine)              0.433                Br···H 2.48 Å
[SH-] (hydrosulfide) with Clc1ccccc1 (chlorobenzene)  0.470                S···H 2.84 Å